## Calculated conformers (isolated molecules, atoms numbered as in the SMILES, hydrogens last, ±0.004 eV)

### C#CCOC(=S)CC(C)=O

| conformer | shape | energy above the lowest (eV) |
| --- | --- | --- |
| 1 | C2-C3-O4-C5 79°; C3-O4-C5-S6 3°; O4-C5-C7-C8 67°; C5-C7-C8-C9 41° | 0.000 |
| 2 | C2-C3-O4-C5 -180°; C3-O4-C5-S6 4°; O4-C5-C7-C8 77°; C5-C7-C8-C9 -177° | 0.007 |
| 3 | C2-C3-O4-C5 179°; C3-O4-C5-S6 -1°; O4-C5-C7-C8 67°; C5-C7-C8-C9 38° | 0.015 |
| 4 | C2-C3-O4-C5 180°; C3-O4-C5-S6 1°; O4-C5-C7-C8 89°; C5-C7-C8-C9 -34° | 0.018 |
| 5 | C2-C3-O4-C5 81°; C3-O4-C5-S6 -2°; O4-C5-C7-C8 -77°; C5-C7-C8-C9 -180° | 0.026 |

### CP(C)c1cc(C#CCC(C)(C)c2ccc(/C=N\O)o2)ncn1

| conformer | shape | energy above the lowest (eV) |
| --- | --- | --- |
| 1 | C1-P2-C4-C5 131°; C8-C9-C10-C11 178°; C9-C10-C13-C14 -121°; C15-C16-C17-N18 0°; C17-N18-O19-H42 -180° | 0.000 |
| 2 | C1-P2-C4-C5 -29°; C8-C9-C10-C11 179°; C9-C10-C13-C14 -119°; C15-C16-C17-N18 0°; C17-N18-O19-H42 180° | 0.004 |
| 3 | C1-P2-C4-C5 -31°; C8-C9-C10-C11 62°; C9-C10-C13-C14 -120°; C15-C16-C17-N18 0°; C17-N18-O19-H42 180° | 0.017 |
| 4 | C1-P2-C4-C5 -134°; C8-C9-C10-C11 61°; C9-C10-C13-C14 1°; C15-C16-C17-N18 0°; C17-N18-O19-H42 180° | 0.033 |
| 5 | C1-P2-C4-C5 127°; C8-C9-C10-C11 -179°; C9-C10-C13-C14 118°; C15-C16-C17-N18 0°; C17-N18-O19-H42 -179° | 0.045 |

### O=C1CC[C@@H](Cc2ccccc2)C[C@@H]1Cl

| conformer | shape | energy above the lowest (eV) |
| --- | --- | --- |
| 1 | C4-C5-C6-C7 -63°; C5-C6-C7-C8 -71° | 0.000 |
| 2 | C4-C5-C6-C7 64°; C5-C6-C7-C8 93° | 0.027 |
| 3 | C4-C5-C6-C7 -176°; C5-C6-C7-C8 -105° | 0.107 |
| 4 | C4-C5-C6-C7 -61°; C5-C6-C7-C8 106° | 0.108 |

### O=C1CC[C@@H](Cc2ccccc2)C[C@H]1Cl

| conformer | shape | energy above the lowest (eV) |
| --- | --- | --- |
| 1 | C4-C5-C6-C7 -61°; C5-C6-C7-C8 101° | 0.000 |
| 2 | C4-C5-C6-C7 -174°; C5-C6-C7-C8 75° | 0.001 |
| 3 | C4-C5-C6-C7 62°; C5-C6-C7-C8 88° | 0.030 |

### CCO[C@@H]1CCS[C@@H]1C#CC[Si](C)(C)Cc1nnn(CN)n1

| conformer | shape | energy above the lowest (eV) |
| --- | --- | --- |
| 1 | C1-C2-O3-C4 167°; C2-O3-C4-C5 -148°; C10-C11-Si12-C13 -174°; C11-Si12-C15-C16 -70°; Si12-C15-C16-N17 51° | 0.000 |
| 2 | C1-C2-O3-C4 179°; C2-O3-C4-C5 -84°; C10-C11-Si12-C13 -60°; C11-Si12-C15-C16 -176°; Si12-C15-C16-N17 90° | 0.156 |
| 3 | C1-C2-O3-C4 84°; C2-O3-C4-C5 -147°; C10-C11-Si12-C13 65°; C11-Si12-C15-C16 -63°; Si12-C15-C16-N17 74° | 0.162 |
| 4 | C1-C2-O3-C4 176°; C2-O3-C4-C5 -177°; C10-C11-Si12-C13 58°; C11-Si12-C15-C16 177°; Si12-C15-C16-N17 6° | 0.169 |
| 5 | C1-C2-O3-C4 -169°; C2-O3-C4-C5 -146°; C10-C11-Si12-C13 -59°; C11-Si12-C15-C16 172°; Si12-C15-C16-N17 80° | 0.178 |

### CCSSCC(C)C

| conformer | shape | energy above the lowest (eV) |
| --- | --- | --- |
| 1 | C1-C2-S3-S4 63°; C2-S3-S4-C5 95°; S3-S4-C5-C6 -67°; S4-C5-C6-C7 -61° | 0.000 |
| 2 | C1-C2-S3-S4 66°; C2-S3-S4-C5 86°; S3-S4-C5-C6 66°; S4-C5-C6-C7 -174° | 0.004 |
| 3 | C1-C2-S3-S4 65°; C2-S3-S4-C5 -96°; S3-S4-C5-C6 -65°; S4-C5-C6-C7 -64° | 0.011 |
| 4 | C1-C2-S3-S4 66°; C2-S3-S4-C5 -94°; S3-S4-C5-C6 -93°; S4-C5-C6-C7 -172° | 0.045 |
| 5 | C1-C2-S3-S4 67°; C2-S3-S4-C5 87°; S3-S4-C5-C6 180°; S4-C5-C6-C7 -172° | 0.046 |